# Electron affinities of radicals (computed, isolated molecules, 298.15 K, ±0.5 kcal/mol)

| radical | anion | electron affinity (kcal/mol) |
| --- | --- | --- |
| [NH]Cc1cc(O)ccn1 | [NH-]Cc1cc(O)ccn1 | 26.5 |
| NCc1cc([O])ccn1 | NCc1cc([O-])ccn1 | 71.3 |